Bonds broken and formed (computed, isolated molecules, 298.15 K, bond dissociation enthalpies in kJ/mol, ±2 kJ/mol):

N#CN1CCC(Cc2ccccc2)C1 + Cl -> Clc1ccccc1 + CC1CCN(C#N)C1; broken C-C in N#CN1CCC(Cc2ccccc2)C1 432, Cl-H in Cl 431; formed C-Cl in Clc1ccccc1 405, C-H in CC1CCN(C#N)C1 426; ΔH 863 - 831 = 32 kJ/mol

[N-]=[N+]=NCCCCCO + ClCl -> [N-]=[N+]=NCC(Cl)CCCO + Cl; broken C-H in [N-]=[N+]=NCCCCCO 416, Cl-Cl in ClCl 242; formed C-Cl in [N-]=[N+]=NCC(Cl)CCCO 357, H-Cl in Cl 431; ΔH 658 - 788 = -130 kJ/mol

O=C(O)CC1CCC1 + CCl -> C + O=C(O)CC1CC(Cl)C1; broken H-C in O=C(O)CC1CCC1 419, C-Cl in CCl 350; formed H-C in C 438, C-Cl in O=C(O)CC1CC(Cl)C1 364; ΔH 769 - 802 = -33 kJ/mol